Enthalpies of homolysis, calculated (isolated molecules, 298.15 K, ±0.03 eV):

CCc1ccc(SC)c(N)c1OC(F)(F)F:

bond	radicals formed	enthalpy of homolysis (eV)
C-F	CCc1ccc(SC)c(N)c1O[C](F)F + fluorine atom ([F])	5.508
C-H	CCc1[c]cc(SC)c(N)c1OC(F)(F)F + hydrogen atom ([H])	4.920
C-H	CCc1c[c]c(SC)c(N)c1OC(F)(F)F + hydrogen atom ([H])	4.917
C-O	CCc1[c]c(N)c(SC)cc1 + [O]C(F)(F)F	4.783
C-N	CCc1ccc(SC)[c]c1OC(F)(F)F + amino radical ([NH2])	4.606
C-C	ethyl radical ([CH2]C) + CSc1cc[c]c(OC(F)(F)F)c1N	4.494
C-H	[CH2]Cc1ccc(SC)c(N)c1OC(F)(F)F + hydrogen atom ([H])	4.411
C-H	[CH2]Sc1ccc(CC)c(OC(F)(F)F)c1N + hydrogen atom ([H])	4.135
N-H	CCc1ccc(SC)c([NH])c1OC(F)(F)F + hydrogen atom ([H])	4.108
C-S	CCc1cc[c]c(N)c1OC(F)(F)F + C[S]	3.885
C-H	C[CH]c1ccc(SC)c(N)c1OC(F)(F)F + hydrogen atom ([H])	3.805
C-C	methyl radical ([CH3]) + [CH2]c1ccc(SC)c(N)c1OC(F)(F)F	3.368
C-O	CCc1ccc(SC)c(N)c1[O] + F[C](F)F	3.057
C-S	CCc1ccc([S])c(N)c1OC(F)(F)F + methyl radical ([CH3])	2.727

CC(=O)c1cccnc1-c1ccc(Cl)cc1:

bond	radicals formed	enthalpy of homolysis (eV)
C-H	CC(=O)c1cccnc1-c1c[c]c(Cl)cc1 + hydrogen atom ([H])	4.959
C-H	CC(=O)c1c[c]cnc1-c1ccc(Cl)cc1 + hydrogen atom ([H])	4.933
C-H	CC(=O)c1[c]ccnc1-c1ccc(Cl)cc1 + hydrogen atom ([H])	4.910
C-H	CC(=O)c1cccnc1-c1[c]cc(Cl)cc1 + hydrogen atom ([H])	4.879
C-C	CC(=O)c1[c]nccc1 + Clc1cc[c]cc1	4.766
C-H	CC(=O)c1cc[c]nc1-c1ccc(Cl)cc1 + hydrogen atom ([H])	4.653
C-Cl	CC(=O)c1cccnc1-c1cc[c]cc1 + chlorine atom ([Cl])	4.204
C-H	[CH2]C(=O)c1cccnc1-c1ccc(Cl)cc1 + hydrogen atom ([H])	4.115
C-C	acetyl radical (C[C]=O) + Clc1ccc(-c2[c]cccn2)cc1	4.005
C-C	methyl radical ([CH3]) + O=[C]c1cccnc1-c1ccc(Cl)cc1	3.619